Computed geometry (isolated molecules, Å, at the energy minimum):

**CO/C(CCO)=N\CCC(C)=O, C8H15NO3**

Rotational constants (GHz): 1.109, 0.616, 0.499

27
CO/C(CCO)=N\CCC(C)=O
C -1.9508 -0.6906 -1.9207
H -2.2947 -1.0686 -2.8819
O 0.7225 1.7789 -0.9448
H -0.9543 1.7466 1.9555
H 2.0853 0.7742 -2.1440
C -0.2901 0.8823 -0.8694
O -3.0671 -0.1072 -1.2887
H 1.1598 -2.3137 3.5536
H 1.0528 1.9543 -2.9985
C -0.8231 0.3033 -2.1506
H -0.8602 -0.6817 2.5452
C 1.5866 1.7401 -2.0740
C 0.0471 -0.0953 2.3864
H -0.0129 -0.1968 -2.6863
C 1.1316 -1.0060 1.8487
H 0.3757 0.2479 3.3722
C -0.2314 1.0860 1.4753
H -2.7255 0.1851 -0.4330
C 1.2156 -2.3768 2.4671
H -1.5703 -1.5351 -1.3393
H 2.1336 -2.8696 2.1628
H 2.3275 2.5127 -1.9000
O 1.8901 -0.6527 0.9720
H -1.1722 1.1212 -2.7860
N -0.8210 0.5816 0.2439
H 0.3591 -2.9647 2.1341
H 0.6863 1.6445 1.3004

**N#Cc1nc(Sc2nnc(C(F)F)[nH]2)co1, C7H3F2N5OS**

Rotational constants (GHz): 0.660, 0.315, 0.227

19
N#Cc1nc(Sc2nnc(C(F)F)[nH]2)co1
N 1.5170 -2.8293 -0.3396
F -0.9057 -2.5887 2.0068
S 1.6693 0.7616 -1.7240
N -0.3386 1.7296 -0.0723
N -3.0220 3.2813 1.5858
F 1.0255 -2.2895 2.9641
H -0.6238 2.4052 -3.2855
H 0.6001 -3.8996 1.8538
C 0.4242 -2.8279 1.8730
H 0.4257 -0.1128 0.8977
C -0.6274 2.2537 -2.2232
C -1.3884 2.4681 -0.2392
N 0.8458 -0.8585 0.3622
O -1.6263 2.8435 -1.5100
N 1.8129 -1.9034 -1.3189
C -2.2925 2.9155 0.7662
C 0.9348 -2.1856 0.6360
C 1.3994 -0.7430 -0.8751
C 0.1698 1.5797 -1.3579

**CS[C@H]1C=C1CCO, C6H10OS**

Rotational constants (GHz): 2.707, 1.190, 0.964

18
CS[C@H]1C=C1CCO
H -1.8634 -0.0982 -2.8670
C 0.1848 0.5106 2.9043
C -1.3362 0.0441 -1.9257
C 0.0617 -0.5641 -2.0357
C 1.4265 -0.8327 0.2758
H 0.6052 -0.0523 -2.8346
O -2.1139 -0.5739 -0.9248
C 0.7918 -0.3993 -0.7655
H -0.0091 -1.6210 -2.2893
H -1.2501 1.1201 -1.7460
S -0.2869 1.2189 1.3158
H 1.8795 -1.6278 0.8370
H -0.5987 0.7586 3.6162
H -1.8058 -0.2415 -0.0721
H 1.8456 1.3744 0.1429
C 1.0766 0.6237 0.2952
H 0.2655 -0.5719 2.8275
H 1.1271 0.9321 3.2457

**NCNc1c[nH]nn1, C3H7N5**

Rotational constants (GHz): 5.486, 1.415, 1.178

15
NCNc1c[nH]nn1
H -1.0801 0.0242 2.6523
H -0.2902 -1.1125 -1.7680
H -1.5904 -0.0355 -2.3003
N 1.1993 -0.3582 0.3227
H 1.2025 0.6507 -1.8785
N 1.8533 -0.6128 1.4294
N 0.3230 0.7501 -2.3681
H 1.3008 -0.6405 3.3687
H -1.9506 0.0802 -0.1085
N -0.9997 0.2963 -0.3585
C -0.6613 -0.0865 -1.7361
C -0.0925 -0.0600 0.6265
C -0.2484 -0.1344 1.9934
N 0.9884 -0.4815 2.4282
H 0.0457 1.7203 -2.3032